## Computed reaction thermochemistry (isolated molecules, 298.15 K, ±2 kJ/mol)

reaction	type	heat of reaction (kJ/mol)
CCC(=O)CCF + hydroxylamine (NO) → CCC(CCF)=NO + water (O)	oxime formation	-42.7